Computed isomers (gas phase, 298.15 K)

C21H24O3 (±0.3 kcal/mol)

isomer	ΔH relative to the lowest isomer listed (kcal/mol)
CCO[C@@H]1CC[C@H]2CC[C@@H](C(=O)c3cccc4ccccc34)O[C@H]21	0.0
CCO[C@@H]1CC[C@@H]2CC[C@H](C(=O)c3cccc4ccccc34)O[C@@H]21	0.8
CCO[C@@H]1CC[C@@H]2CC[C@@H](C(=O)c3cccc4ccccc34)O[C@H]21	1.9
CCO[C@@H]1CC[C@H]2CC[C@@H](C(=O)c3cccc4ccccc34)O[C@@H]21	2.0

C13H17F3N2OS (±0.3 kcal/mol)

isomer	ΔH relative to the lowest isomer listed (kcal/mol)
NC(=O)[C@@]12CCN[C@H]1CC[C@H](SCC#CC(F)(F)F)C2	0.0
NC(=O)[C@@]12CCN[C@H]1CC[C@@H](SCC#CC(F)(F)F)C2	0.3
NC(=O)[C@@]12CCN[C@@H]1CC[C@H](SCC#CC(F)(F)F)C2	0.3
NC(=O)[C@@]12CCN[C@@H]1CC[C@@H](SCC#CC(F)(F)F)C2	1.6

C8H15NO5S (±0.2 kcal/mol)

isomer	ΔH relative to the lowest isomer listed (kcal/mol)
CO[C@@H]1CC[C@H](S(C)(=O)=O)[C@@H]([N+](=O)[O-])C1	0.0
CO[C@@H]1CC[C@@H](S(C)(=O)=O)[C@H]([N+](=O)[O-])C1	0.3
CO[C@@H]1CC[C@@H](S(C)(=O)=O)[C@@H]([N+](=O)[O-])C1	1.4
CO[C@@H]1CC[C@H](S(C)(=O)=O)[C@H]([N+](=O)[O-])C1	1.8

C9H12O3 (±0.2 kcal/mol)

isomer	ΔH relative to the lowest isomer listed (kcal/mol)
CC(=O)OCC(=O)/C=C/C1CC1	0.0
CC(=O)OCC(=O)/C=C\C1CC1	1.4

C10H9FN2 (±0.2 kcal/mol)

isomer	ΔH relative to the lowest isomer listed (kcal/mol)
N#CC[N@@]1C[C@@H]1c1ccc(F)cc1	0.0
N#CC[N@@]1C[C@H]1c1ccc(F)cc1	3.0

C6H9NO5S (±0.2 kcal/mol)

isomer	ΔH relative to the lowest isomer listed (kcal/mol)
CC(=O)OCC(=O)O/N=C\[S@@](C)=O	0.0
CC(=O)OCC(=O)O/N=C/[S@@](C)=O	1.3

C14H25N3O5S (±0.3 kcal/mol)

isomer	ΔH relative to the lowest isomer listed (kcal/mol)
NC(=O)N1CC[C@@H]2CO[C@@H](NS(=O)(=O)[C@@H]3CCCOCC3)C[C@@H]21	0.0
NC(=O)N1CC[C@@H]2CO[C@H](NS(=O)(=O)[C@@H]3CCCOCC3)C[C@@H]21	1.3
NC(=O)N1CC[C@@H]2CO[C@@H](NS(=O)(=O)[C@H]3CCCOCC3)C[C@@H]21	1.8
NC(=O)N1CC[C@@H]2CO[C@H](NS(=O)(=O)[C@@H]3CCCOCC3)C[C@H]21	7.0

C8H14F3NO2 (±0.6 kcal/mol)

isomer	ΔH relative to the lowest isomer listed (kcal/mol)
CC(C)(C)CNC(=O)OCC(F)(F)F	0.0
CC(C)(C)CNC(=O)COC(F)(F)F	5.0
CC(C)(C)COC(=O)[C@@H](N)C(F)(F)F	8.3
CC(C)(C)[C@@H](N)C(=O)OCC(F)(F)F	10.3
CC(C)CC(=O)N(C)COC(F)(F)F	12.2
CO[C@]1(N)CC[C@H](OC(F)(F)F)CC1	17.0
C[C@@H](CN(C)C)OC(=O)CC(F)(F)F	20.6
ON[C@@H]1CCOCCC[C@@H]1C(F)(F)F	64.9